Electron affinities of radicals, computed (gas phase, 298.15 K, ±0.7 kcal/mol)

radical	anion	electron affinity (kcal/mol)
[NH]c1cc(NS(=O)(=O)c2nn[nH]n2)c(F)nc1C(F)F	[NH-]c1cc(NS(=O)(=O)c2nn[nH]n2)c(F)nc1C(F)F	63.7
Nc1cc([N]S(=O)(=O)c2nn[nH]n2)c(F)nc1C(F)F	Nc1cc([N-]S(=O)(=O)c2nn[nH]n2)c(F)nc1C(F)F	92.6
Nc1cc(NS(=O)(=O)C2=N[N]N=N2)c(F)nc1C(F)F	Nc1cc(NS(=O)(=O)c2nn[n-]n2)c(F)nc1C(F)F	124.3